Reaction thermochemistry, computed (gas phase, 298.15 K, machine-learned potential, ±3 kJ/mol)

| reaction | type | heat of reaction (kJ/mol) | ΔG (kJ/mol) |
| --- | --- | --- | --- |
| CCCC(=O)NCNC(C)=O + chlorine, ClCl = CC(=O)NCNC(=O)CC(C)Cl + hydrogen chloride, Cl | chlorination of a saturated carbon | -134.4 | -129.7 |
| CCCC(=O)NCNC(C)=O + chlorine, ClCl = CCCC(=O)NC(Cl)NC(C)=O + hydrogen chloride, Cl | chlorination of a saturated carbon | -116.4 | -113.2 |
| CCCC(=O)NCNC(C)=O + methane, C = ethane, CC + CCCC(=O)NCNC=O | exchange of groups with methane | 39.9 | 38.2 |
| CCCC(=O)NCNC(C)=O + water, O = acetic acid, CC(=O)O + CCCC(=O)NCN | hydrolysis of the C(=O)-N bond | 28.6 | 21.3 |